Geometry of CC#CN1[C@H](Cl)[C@@H](C(F)F)S[C@@H]1N(C)CP(C)C, C11H18ClF2N2PS, calculated (isolated molecules, Å, at the energy minimum)

Rotational constants (GHz): 0.432, 0.217, 0.197

36
CC#CN1[C@H](Cl)[C@@H](C(F)F)S[C@@H]1N(C)CP(C)C
C -1.2518 -1.9233 -3.4036
C -0.4715 -1.5932 -2.2152
C 0.1489 -1.3064 -1.2219
N 0.8412 -0.9949 -0.1080
C 1.0296 -1.9484 0.9089
Cl -0.4160 -2.1010 2.0411
C 2.2508 -1.5355 1.7174
C 3.5259 -2.1313 1.1491
F 3.4761 -3.4862 1.2622
F 3.6523 -1.8515 -0.1713
S 2.2902 0.2652 1.6764
C 1.4553 0.3184 0.0107
N 0.5267 1.3833 -0.1526
C 1.1992 2.6629 -0.3059
C -0.5524 1.4261 0.8262
P -2.0328 2.3123 0.1542
C -2.6928 0.9808 -0.9201
C -3.1068 2.0879 1.6274
H -1.4446 -2.9940 -3.4398
H -0.7138 -1.6493 -4.3094
H -2.2103 -1.4057 -3.4013
H 1.1219 -2.9466 0.4925
H 2.1602 -1.8685 2.7486
H 4.4154 -1.7724 1.6636
H 2.2279 0.4353 -0.7501
H 0.4662 3.4194 -0.5745
H 1.6997 2.9807 0.6201
H 1.9410 2.5943 -1.0999
H -0.8363 0.4048 1.0824
H -0.2361 1.9223 1.7548
H -2.0031 0.8245 -1.7485
H -2.8038 0.0400 -0.3780
H -3.6586 1.2850 -1.3227
H -4.1198 2.4075 1.3864
H -3.1329 1.0472 1.9553
H -2.7451 2.7101 2.4454